Calculated electron affinities of radicals (isolated molecules, 298.15 K, ±2 kJ/mol)

radical: anion | electron affinity (kJ/mol)
- OB(O)c1csc([S])c1: OB(O)c1csc([S-])c1 | 236.2
- OB(O)c1coc(CCC2=C[N]C=C2)c1: OB(O)c1coc(CCc2cc[n-]c2)c1 | 260.4
- OB(O)c1csc([S])n1: OB(O)c1csc([S-])n1 | 283.2
- [O]C(c1ccccc1)c1ccnc(B(O)O)n1: [O-]C(c1ccccc1)c1ccnc(B(O)O)n1 | 295.2
- [O]B(O)c1coc(CCc2cc[nH]c2)c1: [O-]B(O)c1coc(CCc2cc[nH]c2)c1 | 310.3
- [O]B(O)c1cocn1: [O-]B(O)c1cocn1 | 323.4
- [O]B(O)c1csc(S)n1: [O-]B(O)c1csc(S)n1 | 323.9
- [O]B(O)c1nccc(C(O)c2ccccc2)n1: [O-]B(O)c1nccc(C(O)c2ccccc2)n1 | 325.1
- [O]B(O)c1csc(S)c1: [O-]B(O)c1csc(S)c1 | 337.1
- [O]B(O)c1cnoc1: [O-]B(O)c1cnoc1 | 348.8